## Proton affinities, calculated (isolated molecules, 298.15 K, ±2 kJ/mol)

### CC(=O)Oc1csc(C2CC2)n1

{"ion_formed": "CC(=O)Oc1csc(C2CC2)[nH+]1", "atom": "N", "proton_affinity_kj_per_mol": 935.1}

### CC(=O)Oc1csc(Cl)n1

{"ion_formed": "CC(=O)Oc1csc(Cl)[nH+]1", "atom": "N", "proton_affinity_kj_per_mol": 889.1}
{"ion_formed": "CC(=[OH+])Oc1csc(Cl)n1", "atom": "O", "proton_affinity_kj_per_mol": 855.9}

### CC(=O)Oc1csc(F)n1

{"ion_formed": "CC(=O)Oc1csc(F)[nH+]1", "atom": "N", "proton_affinity_kj_per_mol": 868.8}
{"ion_formed": "CC(=[OH+])Oc1csc(F)n1", "atom": "O", "proton_affinity_kj_per_mol": 845.6}